# Calculated interaction energies (gas phase, molecules kept rigid in the shapes that they have in contact, zero with the same shapes far apart, from a machine-learned potential, ±0.1 kcal/mol)

## O=C=NCCO and dimethyl ether, COC, C···O

distance (Å)  energy (kcal/mol)
2.56          -2.9
2.76          -4.8
2.96          -5.2
3.16          -5.0
3.36          -4.5
3.66          -3.6
3.96          -2.9
4.46          -1.9
4.96          -1.3
5.96          -0.7
6.96          -0.4
8.96          -0.2

## CSSC[SiH3] and formaldehyde, C=O, S···C

distance (Å)  energy (kcal/mol)
3.37          -2.7
3.57          -4.2
3.77          -4.5
3.97          -4.3
4.17          -3.8
4.47          -3.1
4.77          -2.4
5.27          -1.5
5.77          -1.0
6.77          -0.5
7.77          -0.2
9.77          -0.1